Computed conformers of Cc1ccc(C(=O)Nc2cnc(P(C)C)c(OC(F)(F)F)c2N)s1 (gas phase, atoms numbered as in the SMILES, hydrogens last, machine-learned potential, ±0.4 kJ/mol):

conformer: shape | ΔE (kJ/mol)
- 1: C4-C5-C6-O7 -6°; C5-C6-N8-C9 -174°; C6-N8-C9-C10 135°; N11-C12-P13-C14 43°; C12-C16-O17-C18 -90°; hydrogen bond N23-H···O7 1.90 Å | 0.00
- 2: C4-C5-C6-O7 168°; C5-C6-N8-C9 -176°; C6-N8-C9-C10 132°; N11-C12-P13-C14 -42°; C12-C16-O17-C18 89°; hydrogen bond N23-H···O7 1.91 Å | 0.00
- 3: C4-C5-C6-O7 -177°; C5-C6-N8-C9 -176°; C6-N8-C9-C10 23°; N11-C12-P13-C14 -42°; C12-C16-O17-C18 92° | 10.44
- 4: C4-C5-C6-O7 11°; C5-C6-N8-C9 179°; C6-N8-C9-C10 -22°; N11-C12-P13-C14 42°; C12-C16-O17-C18 -91° | 10.69
- 5: C4-C5-C6-O7 179°; C5-C6-N8-C9 176°; C6-N8-C9-C10 -27°; N11-C12-P13-C14 57°; C12-C16-O17-C18 89° | 11.13